## Reaction enthalpies from bond strengths (computed, isolated molecules, 298.15 K, bond dissociation enthalpies in kJ/mol, machine-learned potential, ±1.8 kJ/mol)

N=CC=CF + hydrogen peroxide (OO) → N=CO + OC=CF: ΔH -263.1 kJ/mol
  broken: C-C in N=CC=CF 444.6, O-O in hydrogen peroxide (OO) 209.5
  formed: C-O in N=CO 452.5, C-O in OC=CF 464.7